Isomers of C13H20N5PS (computed, isolated molecules, 298.15 K, machine-learned potential, ±4 kJ/mol)

{"isomer": "C[C@H](c1cnncc1N)c1nnsc1[C@@H](C)CP(C)C", "enthalpy_above_the_lowest_of_these_kj_per_mol": 37}
{"isomer": "C[C@H](c1ncc(P(C)C)c2nn[nH]c12)[C@@H]1CNCSC1", "enthalpy_above_the_lowest_of_these_kj_per_mol": 0}